Heats of reaction, calculated (isolated molecules, 298.15 K, ±2 kJ/mol)

reaction: ΔH (kJ/mol); Gibbs energy of reaction (kJ/mol); log10 K
C#CC=CCN(C)C + Br (hydrogen bromide) → C#CC(Br)CCN(C)C: -53.2; -7.5; 1.3
C#CC=CCN(C)C + ClCl (chlorine) → C#CC=CCN(C)CCl + Cl (hydrogen chloride): -144.4; -142.7; 25.0